## Computed conformers (isolated molecules, atoms numbered as in the SMILES, hydrogens last, machine-learned potential, ±0.004 eV)

### Fc1ccc(C2CCC2)s1

conformer	shape	relative energy (eV)
1	C4-C5-C6-C7 127°	0.000
2	C4-C5-C6-C7 5°	0.018
3	C4-C5-C6-C7 130°	0.062
4	C4-C5-C6-C7 1°	0.064

### O=Cc1cccc(/C=C\CC(=O)O)c1

conformer	shape	relative energy (eV)
1	O1-C2-C3-C4 -180°; C6-C7-C8-C9 -39°; C8-C9-C10-C11 104°; C9-C10-C11-O12 -103°; C10-C11-O13-H23 -177°	0.000
2	O1-C2-C3-C4 2°; C6-C7-C8-C9 -135°; C8-C9-C10-C11 -104°; C9-C10-C11-O12 41°; C10-C11-O13-H23 -177°	0.019
3	O1-C2-C3-C4 0°; C6-C7-C8-C9 48°; C8-C9-C10-C11 -104°; C9-C10-C11-O12 30°; C10-C11-O13-H23 -177°	0.030
4	O1-C2-C3-C4 -2°; C6-C7-C8-C9 138°; C8-C9-C10-C11 116°; C9-C10-C11-O12 86°; C10-C11-O13-H23 177°	0.031
5	O1-C2-C3-C4 -180°; C6-C7-C8-C9 -38°; C8-C9-C10-C11 -146°; C9-C10-C11-O12 -9°; C10-C11-O13-H23 179°	0.035

### C=CC#Cc1cc(OC(=O)c2nnon2)c(O)nc1F

conformer	shape	relative energy (eV)
1	C6-C7-O8-C9 -112°; C7-O8-C9-O10 6°; O8-C9-C11-N12 -178°; C7-C16-O17-H25 -179°	0.000
2	C6-C7-O8-C9 -114°; C7-O8-C9-O10 5°; O8-C9-C11-N12 179°; C7-C16-O17-H25 -179°	0.001
3	C6-C7-O8-C9 113°; C7-O8-C9-O10 -4°; O8-C9-C11-N12 0°; C7-C16-O17-H25 179°	0.015

### COCCC(=O)NCS(C)(=O)=O

conformer	shape	relative energy (eV)
1	C1-O2-C3-C4 169°; O2-C3-C4-C5 -74°; C3-C4-C5-O6 -127°; C4-C5-N7-C8 -169°; C5-N7-C8-S9 89°; hydrogen bond N7-H···O2 1.97 Å	0.000
2	C1-O2-C3-C4 180°; O2-C3-C4-C5 69°; C3-C4-C5-O6 147°; C4-C5-N7-C8 -177°; C5-N7-C8-S9 97°; hydrogen bond N7-H···O2 1.99 Å	0.048
3	C1-O2-C3-C4 -72°; O2-C3-C4-C5 -60°; C3-C4-C5-O6 -156°; C4-C5-N7-C8 175°; C5-N7-C8-S9 -94°; hydrogen bond N7-H···O2 1.94 Å	0.084
4	C1-O2-C3-C4 175°; O2-C3-C4-C5 -66°; C3-C4-C5-O6 -60°; C4-C5-N7-C8 180°; C5-N7-C8-S9 -99°	0.113

### FCc1cccc(Oc2ccccc2)c1

conformer	shape	relative energy (eV)
1	F1-C2-C3-C4 15°; C6-C7-O8-C9 152°; C7-O8-C9-C10 131°	0.000
2	F1-C2-C3-C4 180°; C6-C7-O8-C9 -144°; C7-O8-C9-C10 41°	0.000
3	F1-C2-C3-C4 15°; C6-C7-O8-C9 -52°; C7-O8-C9-C10 -28°	0.001
4	F1-C2-C3-C4 -48°; C6-C7-O8-C9 -147°; C7-O8-C9-C10 48°	0.002

### O=Cc1cccc(CC(=O)c2nnno2)c1

conformer	shape	relative energy (eV)
1	O1-C2-C3-C4 0°; C6-C7-C8-C9 75°; C7-C8-C9-O10 -100°; C8-C9-C11-N12 12°	0.000
2	O1-C2-C3-C4 0°; C6-C7-C8-C9 -102°; C7-C8-C9-O10 -98°; C8-C9-C11-N12 12°	0.003
3	O1-C2-C3-C4 -179°; C6-C7-C8-C9 -72°; C7-C8-C9-O10 10°; C8-C9-C11-N12 1°	0.041
4	O1-C2-C3-C4 180°; C6-C7-C8-C9 80°; C7-C8-C9-O10 -4°; C8-C9-C11-N12 0°	0.043
5	O1-C2-C3-C4 178°; C6-C7-C8-C9 65°; C7-C8-C9-O10 -108°; C8-C9-C11-N12 -160°	0.101